# Bond lengths and angles of CC(=O)c1nccc2nc[nH]c12, calculated (gas phase, atoms numbered as in the SMILES, hydrogens last)

{"bond": "C1-C2", "length_angstrom": 1.497}
{"bond": "C2=O3", "length_angstrom": 1.221}
{"bond": "C2-C4", "length_angstrom": 1.486}
{"bond": "C4:N5", "length_angstrom": 1.332}
{"bond": "N5:C6", "length_angstrom": 1.345}
{"bond": "C6:C7", "length_angstrom": 1.390}
{"bond": "C7:C8", "length_angstrom": 1.392}
{"bond": "C8:N9", "length_angstrom": 1.383}
{"bond": "N9:C10", "length_angstrom": 1.309}
{"bond": "C10:N11", "length_angstrom": 1.365}
{"bond": "N11:C12", "length_angstrom": 1.368}
{"bond": "C12:C4", "length_angstrom": 1.393}
{"bond": "C12:C8", "length_angstrom": 1.403}
{"bond": "C1-H13", "length_angstrom": 1.085}
{"bond": "C1-H14", "length_angstrom": 1.089}
{"bond": "C1-H15", "length_angstrom": 1.089}
{"bond": "C6-H16", "length_angstrom": 1.081}
{"bond": "C7-H17", "length_angstrom": 1.080}
{"bond": "C10-H18", "length_angstrom": 1.077}
{"bond": "N11-H19", "length_angstrom": 1.006}

{"angle": "C1-C2-O3", "value_degrees": 122.9}
{"angle": "C1-C2-C4", "value_degrees": 118.1}
{"angle": "O3-C2-C4", "value_degrees": 119.0}
{"angle": "C2-C4-N5", "value_degrees": 119.5}
{"angle": "C2-C4-C12", "value_degrees": 120.3}
{"angle": "N5-C4-C12", "value_degrees": 120.2}
{"angle": "C4-N5-C6", "value_degrees": 118.8}
{"angle": "N5-C6-C7", "value_degrees": 124.9}
{"angle": "C6-C7-C8", "value_degrees": 116.8}
{"angle": "C7-C8-N9", "value_degrees": 131.6}
{"angle": "C7-C8-C12", "value_degrees": 118.2}
{"angle": "N9-C8-C12", "value_degrees": 110.2}
{"angle": "C8-N9-C10", "value_degrees": 104.0}
{"angle": "N9-C10-N11", "value_degrees": 114.1}